# Bond lengths and angles, calculated (gas phase, atoms numbered as in the SMILES, hydrogens last)

## COc1ccc([C@H]2CC[C@@H]2CF)cc1

{"bond": "C1-O2", "length_angstrom": 1.413}
{"bond": "O2-C3", "length_angstrom": 1.361}
{"bond": "C3:C4", "length_angstrom": 1.397}
{"bond": "C4:C5", "length_angstrom": 1.382}
{"bond": "C5:C6", "length_angstrom": 1.402}
{"bond": "C6-C7", "length_angstrom": 1.498}
{"bond": "C7-C8", "length_angstrom": 1.543}
{"bond": "C8-C9", "length_angstrom": 1.544}
{"bond": "C9-C10", "length_angstrom": 1.542}
{"bond": "C10-C11", "length_angstrom": 1.502}
{"bond": "C11-F12", "length_angstrom": 1.392}
{"bond": "C6:C13", "length_angstrom": 1.387}
{"bond": "C13:C14", "length_angstrom": 1.398}
{"bond": "C14:C3", "length_angstrom": 1.389}
{"bond": "C10-C7", "length_angstrom": 1.554}

{"angle": "C1-O2-C3", "value_degrees": 116.7}
{"angle": "O2-C3-C4", "value_degrees": 115.8}
{"angle": "O2-C3-C14", "value_degrees": 124.6}
{"angle": "C4-C3-C14", "value_degrees": 119.6}
{"angle": "C3-C4-C5", "value_degrees": 120.0}
{"angle": "C4-C5-C6", "value_degrees": 121.5}
{"angle": "C5-C6-C7", "value_degrees": 119.8}
{"angle": "C5-C6-C13", "value_degrees": 117.6}
{"angle": "C7-C6-C13", "value_degrees": 122.5}
{"angle": "C6-C7-C8", "value_degrees": 121.3}
{"angle": "C6-C7-C10", "value_degrees": 119.4}
{"angle": "C8-C7-C10", "value_degrees": 87.5}
{"angle": "C7-C8-C9", "value_degrees": 88.3}
{"angle": "C8-C9-C10", "value_degrees": 87.9}

## COc1ccc([C@H]2CC[C@@H]2Cl)cc1

{"bond": "C1-O2", "length_angstrom": 1.414}
{"bond": "O2-C3", "length_angstrom": 1.359}
{"bond": "C3:C4", "length_angstrom": 1.397}
{"bond": "C4:C5", "length_angstrom": 1.382}
{"bond": "C5:C6", "length_angstrom": 1.400}
{"bond": "C6-C7", "length_angstrom": 1.493}
{"bond": "C7-C8", "length_angstrom": 1.553}
{"bond": "C8-C9", "length_angstrom": 1.546}
{"bond": "C9-C10", "length_angstrom": 1.531}
{"bond": "C10-Cl11", "length_angstrom": 1.776}
{"bond": "C6:C12", "length_angstrom": 1.389}
{"bond": "C12:C13", "length_angstrom": 1.395}
{"bond": "C13:C3", "length_angstrom": 1.390}
{"bond": "C10-C7", "length_angstrom": 1.540}

{"angle": "C1-O2-C3", "value_degrees": 116.8}
{"angle": "O2-C3-C4", "value_degrees": 115.7}
{"angle": "O2-C3-C13", "value_degrees": 124.6}
{"angle": "C4-C3-C13", "value_degrees": 119.7}
{"angle": "C3-C4-C5", "value_degrees": 120.1}
{"angle": "C4-C5-C6", "value_degrees": 121.3}
{"angle": "C5-C6-C7", "value_degrees": 121.5}
{"angle": "C5-C6-C12", "value_degrees": 117.8}
{"angle": "C7-C6-C12", "value_degrees": 120.7}
{"angle": "C6-C7-C8", "value_degrees": 121.4}
{"angle": "C6-C7-C10", "value_degrees": 119.8}
{"angle": "C8-C7-C10", "value_degrees": 86.4}
{"angle": "C7-C8-C9", "value_degrees": 88.4}
{"angle": "C8-C9-C10", "value_degrees": 86.9}